Computed conformers (isolated molecules, atoms numbered as in the SMILES, hydrogens last, from a machine-learned potential, ±0.1 kcal/mol)

CP(C)(=O)c1ccc(O)o1

conformer  shape                                  energy above the lowest (kcal/mol)
1          C1-P2-C5-C6 -125°; C7-C8-O9-H19 -180°  0.00
2          C1-P2-C5-C6 -125°; C7-C8-O9-H19 -1°    0.36

CCc1cscc1O

conformer  shape                                energy above the lowest (kcal/mol)
1          C1-C2-C3-C4 106°; C6-C7-O8-H16 1°    0.00
2          C1-C2-C3-C4 102°; C6-C7-O8-H16 176°  0.89

O=C(N[C@@H]1SCOC[C@@H]1F)C1CCC1

conformer  shape                                                                                        energy above the lowest (kcal/mol)
1          O1-C2-N3-C4 -8°; C2-N3-C4-S5 -97°; O1-C2-C11-C12 70°; N3 on C4 equatorial; F10 on C9 axial   0.00
2          O1-C2-N3-C4 -1°; C2-N3-C4-S5 -114°; O1-C2-C11-C12 37°; N3 on C4 equatorial; F10 on C9 axial  0.09
3          O1-C2-N3-C4 8°; C2-N3-C4-S5 -148°; O1-C2-C11-C12 -31°; N3 on C4 equatorial; F10 on C9 axial  1.00
4          O1-C2-N3-C4 6°; C2-N3-C4-S5 -78°; O1-C2-C11-C12 -24°; N3 on C4 axial; F10 on C9 equatorial   1.02
5          O1-C2-N3-C4 9°; C2-N3-C4-S5 -83°; O1-C2-C11-C12 129°; N3 on C4 axial; F10 on C9 equatorial   2.68

O=C(N[C@@H]1SCOC[C@H]1F)C1CCC1

conformer  shape                                                                                              energy above the lowest (kcal/mol)
1          O1-C2-N3-C4 -4°; C2-N3-C4-S5 -103°; O1-C2-C11-C12 -37°; N3 on C4 equatorial; F10 on C9 equatorial  0.00
2          O1-C2-N3-C4 1°; C2-N3-C4-S5 -110°; O1-C2-C11-C12 -129°; N3 on C4 equatorial; F10 on C9 equatorial  0.57
3          O1-C2-N3-C4 -9°; C2-N3-C4-S5 -159°; O1-C2-C11-C12 -57°; N3 on C4 axial; F10 on C9 axial            0.67
4          O1-C2-N3-C4 -13°; C2-N3-C4-S5 -154°; O1-C2-C11-C12 -7°; N3 on C4 axial; F10 on C9 axial            1.05
5          O1-C2-N3-C4 -11°; C2-N3-C4-S5 -158°; O1-C2-C11-C12 -42°; N3 on C4 axial; F10 on C9 axial           1.53